Conformers (calculated, isolated molecules, atoms numbered as in the SMILES, hydrogens last, ±0.1 kcal/mol):

O=C1OC[C@@H](OC(F)(F)F)[C@@H]1c1ccncc1:

| conformer | shape | ΔE (kcal/mol) |
| --- | --- | --- |
| 1 | C4-C5-O6-C7 -89°; C5-O6-C7-F8 177°; C5-C11-C12-C13 -89° | 0.00 |
| 2 | C4-C5-O6-C7 -151°; C5-O6-C7-F8 -56°; C5-C11-C12-C13 85° | 0.10 |
| 3 | C4-C5-O6-C7 -97°; C5-O6-C7-F8 -64°; C5-C11-C12-C13 80° | 0.38 |
| 4 | C4-C5-O6-C7 -84°; C5-O6-C7-F8 57°; C5-C11-C12-C13 -172° | 0.38 |
| 5 | C4-C5-O6-C7 -98°; C5-O6-C7-F8 56°; C5-C11-C12-C13 163° | 1.26 |

O=C1OC[C@@H](OC(F)(F)F)[C@H]1c1ccncc1:

| conformer | shape | ΔE (kcal/mol) |
| --- | --- | --- |
| 1 | C4-C5-O6-C7 -103°; C5-O6-C7-F8 -63°; C5-C11-C12-C13 85° | 0.00 |
| 2 | C4-C5-O6-C7 -148°; C5-O6-C7-F8 -174°; C5-C11-C12-C13 -93° | 0.82 |
| 3 | C4-C5-O6-C7 -96°; C5-O6-C7-F8 56°; C5-C11-C12-C13 -37° | 0.99 |
| 4 | C4-C5-O6-C7 -88°; C5-O6-C7-F8 57°; C5-C11-C12-C13 88° | 1.37 |

NC(=O)[C@@H]1COS[C@]1(NO)Nc1ccncc1:

| conformer | shape | ΔE (kcal/mol) |
| --- | --- | --- |
| 1 | H18-N1-C2-O3 -2°; N1-C2-C4-C5 -136°; S7-C8-N9-O10 70°; C8-N9-O10-H24 -105°; S7-C8-N11-C12 43°; hydrogen bond N11-H···O3 2.04 Å | 0.00 |
| 2 | H18-N1-C2-O3 -167°; N1-C2-C4-C5 26°; S7-C8-N9-O10 -170°; C8-N9-O10-H24 -130°; S7-C8-N11-C12 67°; hydrogen bond N1-H···O6 2.09 Å; hydrogen bond N11-H···O3 2.24 Å | 0.49 |
| 3 | H18-N1-C2-O3 10°; N1-C2-C4-C5 -150°; S7-C8-N9-O10 174°; C8-N9-O10-H24 -139°; S7-C8-N11-C12 52°; hydrogen bond N1-H···O10 2.17 Å | 2.81 |

CC(=O)Cc1cccc(N(C)C)c1:

| conformer | shape | ΔE (kcal/mol) |
| --- | --- | --- |
| 1 | C1-C2-C4-C5 75°; C2-C4-C5-C6 -114°; C8-C9-N10-C11 19° | 0.00 |
| 2 | C1-C2-C4-C5 -77°; C2-C4-C5-C6 117°; C8-C9-N10-C11 19° | 0.04 |
| 3 | C1-C2-C4-C5 70°; C2-C4-C5-C6 -111°; C8-C9-N10-C11 19° | 0.05 |
| 4 | C1-C2-C4-C5 -73°; C2-C4-C5-C6 -63°; C8-C9-N10-C11 -164° | 0.52 |
| 5 | C1-C2-C4-C5 65°; C2-C4-C5-C6 61°; C8-C9-N10-C11 17° | 0.54 |

C=CCCN(C)/C=C/c1cccs1:

| conformer | shape | ΔE (kcal/mol) |
| --- | --- | --- |
| 1 | C1-C2-C3-C4 112°; C2-C3-C4-N5 62°; C3-C4-N5-C6 66°; C4-N5-C7-C8 155°; C7-C8-C9-C10 175° | 0.00 |
| 2 | C1-C2-C3-C4 -111°; C2-C3-C4-N5 -61°; C3-C4-N5-C6 -65°; C4-N5-C7-C8 -156°; C7-C8-C9-C10 179° | 0.03 |
| 3 | C1-C2-C3-C4 -113°; C2-C3-C4-N5 -179°; C3-C4-N5-C6 70°; C4-N5-C7-C8 152°; C7-C8-C9-C10 178° | 0.10 |
| 4 | C1-C2-C3-C4 -123°; C2-C3-C4-N5 59°; C3-C4-N5-C6 62°; C4-N5-C7-C8 157°; C7-C8-C9-C10 176° | 0.24 |
| 5 | C1-C2-C3-C4 -119°; C2-C3-C4-N5 64°; C3-C4-N5-C6 -85°; C4-N5-C7-C8 -157°; C7-C8-C9-C10 -177° | 0.47 |

NC[C@@H](C=O)/C=C/c1ccco1:

| conformer | shape | ΔE (kcal/mol) |
| --- | --- | --- |
| 1 | H13-N1-C2-C3 166°; N1-C2-C3-C4 62°; C2-C3-C4-O5 10°; C2-C3-C6-C7 124°; C6-C7-C8-C9 177° | 0.00 |
| 2 | H13-N1-C2-C3 77°; N1-C2-C3-C4 -64°; C2-C3-C4-O5 -3°; C2-C3-C6-C7 134°; C6-C7-C8-C9 179° | 0.33 |
| 3 | H13-N1-C2-C3 -179°; N1-C2-C3-C4 170°; C2-C3-C4-O5 4°; C2-C3-C6-C7 119°; C6-C7-C8-C9 179° | 0.68 |
| 4 | H13-N1-C2-C3 57°; N1-C2-C3-C4 62°; C2-C3-C4-O5 10°; C2-C3-C6-C7 123°; C6-C7-C8-C9 178° | 0.79 |
| 5 | H13-N1-C2-C3 77°; N1-C2-C3-C4 -65°; C2-C3-C4-O5 -1°; C2-C3-C6-C7 136°; C6-C7-C8-C9 -4° | 1.22 |